A relaxed molecule, calculated positions (Å). Atoms in the order of the SMILES, hydrogens last

CN(C)[C@H](O)CCN

atom x y z
C1 -1.829 1.306 0.261
N2 -1.190 0.221 0.989
C3 -1.051 0.580 2.394
C4 0.074 -0.188 0.434
O5 1.000 0.893 0.452
C6 -0.072 -0.768 -0.968
C7 1.198 -1.456 -1.451
N8 2.280 -0.478 -1.636
H9 -2.021 1.014 -0.769
H10 -2.789 1.516 0.729
H11 -1.231 2.225 0.261
H12 -0.577 -0.240 2.933
H13 -2.041 0.745 2.817
H14 -0.450 1.484 2.539
H15 0.444 -0.987 1.092
H16 1.727 0.638 -0.137
H17 -0.336 0.026 -1.669
H18 -0.890 -1.488 -0.954
H19 1.528 -2.174 -0.699
H20 0.981 -2.019 -2.363
H21 2.089 0.097 -2.447
H22 3.159 -0.946 -1.809

C4 [C@H]: H15, O5, C6 anticlockwise seen from N2